# Reaction enthalpies from bond strengths (calculated, isolated molecules, 298.15 K, bond dissociation enthalpies in kJ/mol, machine-learned potential, ±2 kJ/mol)

COC(C)=NCCN + C → CC + CC(O)=NCCN
Broken: C-O in COC(C)=NCCN 304.2, C-H in C 438.0
Formed: C-C in CC 376.5, O-H in CC(O)=NCCN 406.6
ΔH = 742.2 - 783.1 = -40.9 kJ/mol